Calculated electron affinities of radicals (gas phase, 298.15 K, machine-learned potential, ±0.5 kcal/mol)

radical: anion, electron affinity (kcal/mol)
- CSC(C)CC[NH]: CSC(C)CC[NH-], 24.4
- CSC(C)CC[O]: CSC(C)CC[O-], 49.8
- CSC(C)C[N]C(C)=O: CSC(C)C[N-]C(C)=O, 67.0
- [CH2]C(=O)NCC(C)SC: [CH2-]C(=O)NCC(C)SC, 37.7
- [CH2]C(=O)OCC(C)SC: [CH2-]C(=O)OCC(C)SC, 45.7